**Calculated enthalpies of homolysis of C#CCC=CC(O)C=C (gas phase, 298.15 K, ±0.5 kcal/mol)**

{"bond": "C-H", "radicals_formed": "[C]#CCC=CC(O)C=C + [H]", "enthalpy_of_homolysis_kcal_per_mol": 133.3}
{"bond": "C-H", "radicals_formed": "[CH]=CC(O)C=CCC#C + [H]", "enthalpy_of_homolysis_kcal_per_mol": 111.2}
{"bond": "C-H", "radicals_formed": "C#CCC=[C]C(O)C=C + [H]", "enthalpy_of_homolysis_kcal_per_mol": 111.2}
{"bond": "C-H", "radicals_formed": "C#CC[C]=CC(O)C=C + [H]", "enthalpy_of_homolysis_kcal_per_mol": 110.5}
{"bond": "C-C", "radicals_formed": "[C]#C + [CH2]C=CC(O)C=C", "enthalpy_of_homolysis_kcal_per_mol": 110.5}
{"bond": "C-H", "radicals_formed": "C#CCC=CC(O)[C]=C + [H]", "enthalpy_of_homolysis_kcal_per_mol": 109.9}
{"bond": "O-H", "radicals_formed": "C#CCC=CC([O])C=C + [H]", "enthalpy_of_homolysis_kcal_per_mol": 107.4}
{"bond": "C-C", "radicals_formed": "C#C[CH2] + [CH]=CC(O)C=C", "enthalpy_of_homolysis_kcal_per_mol": 90.4}
{"bond": "C-C", "radicals_formed": "[CH]=CCC#C + C=C[CH]O", "enthalpy_of_homolysis_kcal_per_mol": 82.9}
{"bond": "C-C", "radicals_formed": "C#CCC=C[CH]O + [CH]=C", "enthalpy_of_homolysis_kcal_per_mol": 82.6}
{"bond": "C-H", "radicals_formed": "C#C[CH]C=CC(O)C=C + [H]", "enthalpy_of_homolysis_kcal_per_mol": 78.8}
{"bond": "C-H", "radicals_formed": "C#CCC=C[C](O)C=C + [H]", "enthalpy_of_homolysis_kcal_per_mol": 73.5}
{"bond": "C-O", "radicals_formed": "C#CCC=C[CH]C=C + [OH]", "enthalpy_of_homolysis_kcal_per_mol": 73.3}